## Conformers (computed, gas phase, atoms numbered as in the SMILES, hydrogens last, ±0.1 kcal/mol)

### O=C([C@H]1CC[C@H]2NCC[C@H]2C1)[C@H]1CCC[C@@H]2CCC[C@H]2O1

| conformer | shape | relative energy (kcal/mol) |
| --- | --- | --- |
| 1 | O1-C2-C3-C4 -10°; O1-C2-C12-C13 28° | 0.00 |
| 2 | O1-C2-C3-C4 -97°; O1-C2-C12-C13 36° | 0.72 |
| 3 | O1-C2-C3-C4 -99°; O1-C2-C12-C13 36° | 1.48 |
| 4 | O1-C2-C3-C4 -17°; O1-C2-C12-C13 44° | 1.66 |
| 5 | O1-C2-C3-C4 -8°; O1-C2-C12-C13 29° | 2.71 |

### O=C([C@H]1CC[C@@H]2NCC[C@H]2C1)[C@H]1CCC[C@H]2CCC[C@H]2O1

| conformer | shape | relative energy (kcal/mol) |
| --- | --- | --- |
| 1 | O1-C2-C3-C4 -107°; O1-C2-C12-C13 63°; C2 on C3 equatorial; N7 on C6 equatorial; C9 on C10 equatorial | 0.00 |
| 2 | O1-C2-C3-C4 -92°; O1-C2-C12-C13 42°; C2 on C3 equatorial; N7 on C6 equatorial; C9 on C10 equatorial | 1.54 |
| 3 | O1-C2-C3-C4 -13°; O1-C2-C12-C13 37°; C2 on C3 equatorial; N7 on C6 equatorial; C9 on C10 equatorial | 2.43 |
| 4 | O1-C2-C3-C4 -89°; O1-C2-C12-C13 23°; C2 on C3 equatorial; N7 on C6 equatorial; C9 on C10 equatorial | 2.90 |
| 5 | O1-C2-C3-C4 -88°; O1-C2-C12-C13 -96°; C2 on C3 equatorial; N7 on C6 equatorial; C9 on C10 equatorial | 3.15 |

### O=C([C@H]1CC[C@H]2O[C@H]2O1)[C@H]1CCC[C@H]2COCC[C@@H]21

| conformer | shape | relative energy (kcal/mol) |
| --- | --- | --- |
| 1 | O1-C2-C3-C4 97°; O1-C2-C10-C11 -61° | 0.00 |
| 2 | O1-C2-C3-C4 20°; O1-C2-C10-C11 130° | 1.83 |
| 3 | O1-C2-C3-C4 -99°; O1-C2-C10-C11 -82° | 2.10 |